# Conformers (computed, isolated molecules, atoms numbered as in the SMILES, hydrogens last, ±0.4 kJ/mol)

## CC(=O)c1ccc(C[C@](F)(C(=O)[C@@H]2CO2)[N+](=O)[O-])c(CN)n1

conformer	shape	ΔE (kJ/mol)
1	C1-C2-C4-C5 -179°; C6-C7-C8-C9 84°; C7-C8-C9-F10 59°; C8-C9-C11-O12 125°; C9-C11-C13-C14 -157°	0.00
2	C1-C2-C4-C5 180°; C6-C7-C8-C9 -73°; C7-C8-C9-F10 -46°; C8-C9-C11-O12 -4°; C9-C11-C13-C14 -135°	0.98
3	C1-C2-C4-C5 -178°; C6-C7-C8-C9 89°; C7-C8-C9-F10 50°; C8-C9-C11-O12 -13°; C9-C11-C13-C14 16°	1.00
4	C1-C2-C4-C5 179°; C6-C7-C8-C9 100°; C7-C8-C9-F10 81°; C8-C9-C11-O12 -80°; C9-C11-C13-C14 -140°	2.10

## CC(=O)c1ccc(CNN)cc1

conformer	shape	ΔE (kJ/mol)
1	C1-C2-C4-C5 3°; C6-C7-C8-N9 39°; C7-C8-N9-N10 72°; C8-N9-N10-H21 32°	0.00
2	C1-C2-C4-C5 -179°; C6-C7-C8-N9 -76°; C7-C8-N9-N10 -57°; C8-N9-N10-H21 -83°	2.36
3	C1-C2-C4-C5 -1°; C6-C7-C8-N9 -76°; C7-C8-N9-N10 -57°; C8-N9-N10-H21 -83°	2.44
4	C1-C2-C4-C5 0°; C6-C7-C8-N9 -60°; C7-C8-N9-N10 -174°; C8-N9-N10-H21 -86°	3.28
5	C1-C2-C4-C5 1°; C6-C7-C8-N9 -128°; C7-C8-N9-N10 179°; C8-N9-N10-H21 -85°	5.76

## CC(=O)c1ccc(C[Si](C)(C)C)c(S(=O)(=O)NC(N)=O)c1

conformer	shape	ΔE (kJ/mol)
1	C1-C2-C4-C5 180°; C6-C7-C8-Si9 78°; C7-C8-Si9-C10 162°; C7-C13-S14-O15 178°; C13-S14-N17-C18 -65°; hydrogen bond N19-H···O15 2.06 Å	0.00
2	C1-C2-C4-C5 2°; C6-C7-C8-Si9 -79°; C7-C8-Si9-C10 -165°; C7-C13-S14-O15 -43°; C13-S14-N17-C18 63°; hydrogen bond N19-H···O16 2.07 Å	1.98
3	C1-C2-C4-C5 -4°; C6-C7-C8-Si9 -70°; C7-C8-Si9-C10 -158°; C7-C13-S14-O15 178°; C13-S14-N17-C18 -78°; hydrogen bond N19-H···O15 2.03 Å	6.39
4	C1-C2-C4-C5 -179°; C6-C7-C8-Si9 -87°; C7-C8-Si9-C10 -56°; C7-C13-S14-O15 3°; C13-S14-N17-C18 -62°; hydrogen bond N19-H···O15 2.11 Å	9.20

## CC(=O)c1ccc(Cc2snc(C(=O)O)c2NN)cn1

conformer	shape	ΔE (kJ/mol)
1	C1-C2-C4-C5 -179°; C6-C7-C8-C9 51°; C7-C8-C9-S10 -116°; N11-C12-C13-O14 -179°; C12-C13-O15-H28 0°; hydrogen bond O15-H···N11 2.07 Å; hydrogen bond N17-H···O14 2.05 Å	0.00
2	C1-C2-C4-C5 -178°; C6-C7-C8-C9 90°; C7-C8-C9-S10 -10°; N11-C12-C13-O14 -180°; C12-C13-O15-H28 0°; hydrogen bond O15-H···N11 2.06 Å; hydrogen bond N17-H···O14 2.05 Å	2.88
3	C1-C2-C4-C5 -179°; C6-C7-C8-C9 50°; C7-C8-C9-S10 -117°; N11-C12-C13-O14 -179°; C12-C13-O15-H28 -180°; hydrogen bond N17-H···O14 2.01 Å	10.00
4	C1-C2-C4-C5 178°; C6-C7-C8-C9 -47°; C7-C8-C9-S10 -94°; N11-C12-C13-O14 -177°; C12-C13-O15-H28 -180°; hydrogen bond N17-H···O14 1.99 Å	12.13
5	C1-C2-C4-C5 -180°; C6-C7-C8-C9 -129°; C7-C8-C9-S10 92°; N11-C12-C13-O14 177°; C12-C13-O15-H28 180°; hydrogen bond N17-H···O14 1.99 Å	14.29

## CC(=O)c1ccc(F)c(OC(=O)c2c[nH]nn2)c1Cl

conformer	shape	ΔE (kJ/mol)
1	C1-C2-C4-C5 -147°; C7-C9-O10-C11 -80°; C9-O10-C11-O12 -1°; O10-C11-C13-C14 -180°	0.00
2	C1-C2-C4-C5 147°; C7-C9-O10-C11 -97°; C9-O10-C11-O12 1°; O10-C11-C13-C14 -179°	0.02
3	C1-C2-C4-C5 147°; C7-C9-O10-C11 -79°; C9-O10-C11-O12 -1°; O10-C11-C13-C14 -178°	0.25
4	C1-C2-C4-C5 -149°; C7-C9-O10-C11 -80°; C9-O10-C11-O12 0°; O10-C11-C13-C14 -1°	3.10

## CC(=O)c1ccc(F)nc1C

conformer	shape	ΔE (kJ/mol)
1	C1-C2-C4-C5 9°	0.00
2	C1-C2-C4-C5 151°	6.19